Bond lengths and angles, calculated (gas phase, atoms numbered as in the SMILES, hydrogens last)

**COC(=O)/C(Cc1ccncc1)=N\O**

| bond | length (Å) |
| --- | --- |
| C1-O2 | 1.435 |
| O2-C3 | 1.328 |
| C3=O4 | 1.205 |
| C3-C5 | 1.503 |
| C5-C6 | 1.500 |
| C6-C7 | 1.507 |
| C7:C8 | 1.390 |
| C8:C9 | 1.391 |
| C9:N10 | 1.334 |
| N10:C11 | 1.337 |
| C11:C12 | 1.388 |
| C5=N13 | 1.275 |
| N13-O14 | 1.396 |
| C12:C7 | 1.392 |

| angle | value (degrees) |
| --- | --- |
| C1-O2-C3 | 114.4 |
| O2-C3-O4 | 125.3 |
| O2-C3-C5 | 112.5 |
| O4-C3-C5 | 122.1 |
| C3-C5-C6 | 116.4 |
| C3-C5-N13 | 124.8 |
| C6-C5-N13 | 118.7 |
| C5-C6-C7 | 110.8 |
| C6-C7-C8 | 121.6 |
| C6-C7-C12 | 120.8 |
| C8-C7-C12 | 117.5 |
| C7-C8-C9 | 119.0 |
| C8-C9-N10 | 123.8 |
| C9-N10-C11 | 116.7 |

**COC(=O)C/C(=N/O)C1CCC1**

| bond | length (Å) |
| --- | --- |
| C1-O2 | 1.432 |
| O2-C3 | 1.342 |
| C3=O4 | 1.203 |
| C3-C5 | 1.508 |
| C5-C6 | 1.496 |
| C6=N7 | 1.280 |
| N7-O8 | 1.406 |
| C6-C9 | 1.493 |
| C9-C10 | 1.552 |
| C10-C11 | 1.543 |
| C11-C12 | 1.545 |
| C12-C9 | 1.545 |

| angle | value (degrees) |
| --- | --- |
| C1-O2-C3 | 114.4 |
| O2-C3-O4 | 123.8 |
| O2-C3-C5 | 110.7 |
| O4-C3-C5 | 125.5 |
| C3-C5-C6 | 112.1 |
| C5-C6-N7 | 114.9 |
| C5-C6-C9 | 121.3 |
| N7-C6-C9 | 123.7 |
| C6-N7-O8 | 110.9 |
| C6-C9-C10 | 118.0 |
| C6-C9-C12 | 121.1 |
| C10-C9-C12 | 88.1 |
| C9-C10-C11 | 87.9 |
| C10-C11-C12 | 88.5 |

**COC(=O)C/C(=N\O)C1CCC1**

| bond | length (Å) |
| --- | --- |
| C1-O2 | 1.432 |
| O2-C3 | 1.340 |
| C3=O4 | 1.203 |
| C3-C5 | 1.511 |
| C5-C6 | 1.501 |
| C6=N7 | 1.279 |
| N7-O8 | 1.408 |
| C6-C9 | 1.488 |
| C9-C10 | 1.549 |
| C10-C11 | 1.544 |
| C11-C12 | 1.544 |
| C12-C9 | 1.550 |

| angle | value (degrees) |
| --- | --- |
| C1-O2-C3 | 114.2 |
| O2-C3-O4 | 123.9 |
| O2-C3-C5 | 111.0 |
| O4-C3-C5 | 125.0 |
| C3-C5-C6 | 111.5 |
| C5-C6-N7 | 122.1 |
| C5-C6-C9 | 121.1 |
| N7-C6-C9 | 116.8 |
| C6-N7-O8 | 110.8 |
| C6-C9-C10 | 119.1 |
| C6-C9-C12 | 119.6 |
| C10-C9-C12 | 87.9 |
| C9-C10-C11 | 88.2 |
| C10-C11-C12 | 88.3 |